Conformers of O=C[C@H]1C[C@H]1c1ccc(C(F)(F)F)cc1 (calculated, gas phase, atoms numbered as in the SMILES, hydrogens last, from a machine-learned potential, ±0.004 eV)

conformer	shape	energy above the lowest (eV)
1	O1-C2-C3-C4 149°; C4-C5-C6-C7 144°; C8-C9-C10-F11 -28°	0.000
2	O1-C2-C3-C4 150°; C4-C5-C6-C7 142°; C8-C9-C10-F11 -98°	0.000